# Heats of reaction (computed, gas phase, 298.15 K, from a machine-learned potential, ±0.03 eV)

reaction,heat of reaction (eV),ΔG (eV)
c1ccc(-c2ncccn2)cc1 + ClCl -> Clc1cccc(-c2ncccn2)c1 + Cl,-1.278,-1.271
c1ccc(-c2ncccn2)cc1 + ClCl -> Clc1ccnc(-c2ccccc2)n1 + Cl,-1.348,-1.340
c1ccc(-c2ncccn2)cc1 + O[N+](=O)[O-] -> O=[N+]([O-])c1cnc(-c2ccccc2)nc1 + O,-1.162,-1.105
c1ccc(-c2ncccn2)cc1 + O[N+](=O)[O-] -> O=[N+]([O-])c1cccc(-c2ncccn2)c1 + O,-1.326,-1.279